Conformers of O=C(Nc1ccccc1/C=N\O)C1CCCCC1, calculated (gas phase, atoms numbered as in the SMILES, hydrogens last, machine-learned potential, ±0.1 kcal/mol):

conformer	shape	energy above the lowest (kcal/mol)
1	O1-C2-N3-C4 2°; C2-N3-C4-C5 30°; C8-C9-C10-N11 132°; C10-N11-O12-H25 -175°; O1-C2-C13-C14 56°; C2 on C13 equatorial; hydrogen bond N3-H···O12 1.90 Å	0.00
2	O1-C2-N3-C4 0°; C2-N3-C4-C5 31°; C8-C9-C10-N11 132°; C10-N11-O12-H25 -175°; O1-C2-C13-C14 -131°; C2 on C13 equatorial; hydrogen bond N3-H···O12 1.91 Å	0.85
3	O1-C2-N3-C4 1°; C2-N3-C4-C5 30°; C8-C9-C10-N11 131°; C10-N11-O12-H25 -176°; O1-C2-C13-C14 126°; C2 on C13 axial; hydrogen bond N3-H···O12 1.90 Å	0.98
4	O1-C2-N3-C4 -2°; C2-N3-C4-C5 -23°; C8-C9-C10-N11 -44°; C10-N11-O12-H25 -177°; O1-C2-C13-C14 -54°; C2 on C13 equatorial	2.09
5	O1-C2-N3-C4 173°; C2-N3-C4-C5 -47°; C8-C9-C10-N11 -129°; C10-N11-O12-H25 178°; O1-C2-C13-C14 -65°; C2 on C13 equatorial; hydrogen bond N3-H···O12 1.97 Å	2.84